Reaction enthalpies from bond strengths, computed (isolated molecules, 298.15 K, bond dissociation enthalpies in kJ/mol, ±3 kJ/mol)

CC(=O)Oc1ncc(-c2ccccc2)cn1 + chlorine (ClCl) → O=C(CCl)Oc1ncc(-c2ccccc2)cn1 + hydrogen chloride (Cl)
Broken: C-H in CC(=O)Oc1ncc(-c2ccccc2)cn1 413.2, Cl-Cl in chlorine (ClCl) 242.0
Formed: C-Cl in O=C(CCl)Oc1ncc(-c2ccccc2)cn1 318.7, H-Cl in hydrogen chloride (Cl) 431.1
ΔH = 655.2 - 749.8 = -94.6 kJ/mol

NC(=O)C1CCC(=O)C(Cc2ccccc2)C1 + hydrogen ([H][H]) → benzene (c1ccccc1) + CC1CC(C(N)=O)CCC1=O
Broken: C-C in NC(=O)C1CCC(=O)C(Cc2ccccc2)C1 437.5, H-H in hydrogen ([H][H]) 435.4
Formed: C-H in benzene (c1ccccc1) 471.0, C-H in CC1CC(C(N)=O)CCC1=O 427.5
ΔH = 872.9 - 898.5 = -25.6 kJ/mol